**Computed tautomers (gas phase, 298.15 K, from a machine-learned potential, ±0.5 kcal/mol)**

tautomer A                tautomer B                ΔH (A to B) (kcal/mol)  ΔG (A to B) (kcal/mol)
O=[N+]([O-])NC=C(O)NC=CO  O=CCNC(=O)CN[N+](=O)[O-]  -28.0                   -28.2
O=[N+]([O-])NCC(O)=NC=CO  O=CCNC(=O)CN[N+](=O)[O-]  -16.2                   -16.7
O=CCNC(O)=CN[N+](=O)[O-]  O=CCNC(=O)CN[N+](=O)[O-]  -22.6                   -23.1
O=CCN=C(O)CN[N+](=O)[O-]  O=CCNC(=O)CN[N+](=O)[O-]  -14.8                   -15.0